Computed proton affinities of O=C1NCC1CF (gas phase, 298.15 K, from a machine-learned potential, ±1.8 kJ/mol)

| ion formed | atom | proton affinity (kJ/mol) |
| --- | --- | --- |
| [OH+]=C1NCC1CF | O | 855 |